# Bond strengths of C=CC(CCO)OC=N, calculated (gas phase, 298.15 K, ±2 kJ/mol)

bond	radicals formed	bond dissociation enthalpy (kJ/mol)
C-O	C=C[CH]CCO + N=C[O]	301.2
C-C	C=C[CH]OC=N + [CH2]CO	327.2
C-H	C=C[C](CCO)OC=N + [H] (hydrogen atom)	357.8
C-C	[CH2]C(C=C)OC=N + [CH2]O	383.5
C-H	C=CC(C[CH]O)OC=N + [H] (hydrogen atom)	398.6
C-O	[CH2]CC(C=C)OC=N + [OH] (hydroxyl radical)	410.5
C-H	C=CC([CH]CO)OC=N + [H] (hydrogen atom)	417.1
N-H	C=CC(CCO)OC=[N] + [H] (hydrogen atom)	421.9
C-O	C=CC([O])CCO + [CH]=N	422.6
C-C	[CH]=C (vinyl radical) + N=CO[CH]CCO	422.6
C-H	C=CC(CCO)O[C]=N + [H] (hydrogen atom)	424.7
O-H	C=CC(CC[O])OC=N + [H] (hydrogen atom)	458.0
C-H	C=[C]C(CCO)OC=N + [H] (hydrogen atom)	458.1
C-H	[CH]=CC(CCO)OC=N + [H] (hydrogen atom)	467.9